Computed conformers (gas phase, atoms numbered as in the SMILES, hydrogens last, ±0.1 kcal/mol)

CP(C)[C@@H]1S[C@H]1S(=O)(=O)Nc1n[nH]c(NN)c1OC(F)(F)F

| conformer | shape | ΔE (kcal/mol) |
| --- | --- | --- |
| 1 | C1-P2-C4-S5 176°; S5-C6-S7-O8 48°; C6-S7-N10-C11 59°; S7-N10-C11-N12 -103°; N13-C14-N15-N16 -23° | 0.00 |
| 2 | C1-P2-C4-S5 -173°; S5-C6-S7-O8 55°; C6-S7-N10-C11 -94°; S7-N10-C11-N12 76°; N13-C14-N15-N16 22° | 0.33 |
| 3 | C1-P2-C4-S5 -84°; S5-C6-S7-O8 47°; C6-S7-N10-C11 -103°; S7-N10-C11-N12 -117°; N13-C14-N15-N16 27° | 0.57 |
| 4 | C1-P2-C4-S5 -60°; S5-C6-S7-O8 -83°; C6-S7-N10-C11 101°; S7-N10-C11-N12 134°; N13-C14-N15-N16 -23° | 1.70 |
| 5 | C1-P2-C4-S5 -61°; S5-C6-S7-O8 54°; C6-S7-N10-C11 -41°; S7-N10-C11-N12 139°; N13-C14-N15-N16 82° | 3.75 |

CC(=O)N[C@@H]1C(=O)NC(=O)[C@@H]1Br

| conformer | shape | ΔE (kcal/mol) |
| --- | --- | --- |
| 1 | C1-C2-N4-C5 179°; C2-N4-C5-C6 -174° | 0.00 |
| 2 | C1-C2-N4-C5 178°; C2-N4-C5-C6 -173° | 0.05 |
| 3 | C1-C2-N4-C5 178°; C2-N4-C5-C6 52° | 2.70 |
| 4 | C1-C2-N4-C5 -15°; C2-N4-C5-C6 -78° | 5.20 |

CC(=O)N[C@@H]1C(=O)NC(=O)[C@H]1Br

| conformer | shape | ΔE (kcal/mol) |
| --- | --- | --- |
| 1 | C1-C2-N4-C5 -172°; C2-N4-C5-C6 52° | 0.00 |
| 2 | C1-C2-N4-C5 170°; C2-N4-C5-C6 -175° | 2.67 |
| 3 | C1-C2-N4-C5 168°; C2-N4-C5-C6 -174° | 2.74 |
| 4 | C1-C2-N4-C5 167°; C2-N4-C5-C6 -123° | 3.28 |
| 5 | C1-C2-N4-C5 167°; C2-N4-C5-C6 -150° | 3.41 |

CN(C)c1cc(C(F)(F)C(=O)O)ccn1

| conformer | shape | ΔE (kcal/mol) |
| --- | --- | --- |
| 1 | C1-N2-C4-C5 -166°; C5-C6-C7-F8 152°; C6-C7-C10-O11 96°; C7-C10-O12-H23 177° | 0.00 |
| 2 | C1-N2-C4-C5 14°; C5-C6-C7-F8 -20°; C6-C7-C10-O11 97°; C7-C10-O12-H23 177° | 0.10 |
| 3 | C1-N2-C4-C5 -167°; C5-C6-C7-F8 -24°; C6-C7-C10-O11 96°; C7-C10-O12-H23 177° | 0.11 |
| 4 | C1-N2-C4-C5 13°; C5-C6-C7-F8 166°; C6-C7-C10-O11 71°; C7-C10-O12-H23 -6° | 1.67 |

NC(=O)CO[SiH2]CCl

| conformer | shape | ΔE (kcal/mol) |
| --- | --- | --- |
| 1 | H9-N1-C2-O3 0°; N1-C2-C4-O5 7°; C2-C4-O5-Si6 -127°; C4-O5-Si6-C7 156°; O5-Si6-C7-Cl8 -59° | 0.00 |
| 2 | H9-N1-C2-O3 179°; N1-C2-C4-O5 0°; C2-C4-O5-Si6 177°; C4-O5-Si6-C7 71°; O5-Si6-C7-Cl8 179° | 0.40 |
| 3 | H9-N1-C2-O3 180°; N1-C2-C4-O5 -2°; C2-C4-O5-Si6 179°; C4-O5-Si6-C7 176°; O5-Si6-C7-Cl8 180° | 0.49 |
| 4 | H9-N1-C2-O3 -180°; N1-C2-C4-O5 4°; C2-C4-O5-Si6 -177°; C4-O5-Si6-C7 53°; O5-Si6-C7-Cl8 54° | 0.58 |
| 5 | H9-N1-C2-O3 -169°; N1-C2-C4-O5 8°; C2-C4-O5-Si6 104°; C4-O5-Si6-C7 -68°; O5-Si6-C7-Cl8 180° | 0.75 |

CC(C)(C)/C(=C/CF)C1CC1

| conformer | shape | ΔE (kcal/mol) |
| --- | --- | --- |
| 1 | C1-C2-C5-C6 117°; C5-C6-C7-F8 101°; C2-C5-C9-C10 146° | 0.00 |
| 2 | C1-C2-C5-C6 115°; C5-C6-C7-F8 -144°; C2-C5-C9-C10 146° | 0.32 |
| 3 | C1-C2-C5-C6 -116°; C5-C6-C7-F8 55°; C2-C5-C9-C10 -64° | 2.23 |